## Computed bond lengths and angles (isolated molecules, atoms numbered as in the SMILES, hydrogens last)

### COc1nc2ccc(OC(C)=O)cc2[nH]1

| bond | length (Å) |
| --- | --- |
| C1-O2 | 1.432 |
| O2-C3 | 1.328 |
| C3:N4 | 1.299 |
| N4:C5 | 1.395 |
| C5:C6 | 1.389 |
| C6:C7 | 1.389 |
| C7:C8 | 1.394 |
| C8-O9 | 1.395 |
| O9-C10 | 1.360 |
| C10-C11 | 1.499 |
| C10=O12 | 1.199 |
| C8:C13 | 1.386 |
| C13:C14 | 1.386 |
| C14:N15 | 1.383 |
| N15:C3 | 1.366 |
| C14:C5 | 1.406 |

| angle | value (degrees) |
| --- | --- |
| C1-O2-C3 | 114.0 |
| O2-C3-N4 | 127.5 |
| O2-C3-N15 | 117.5 |
| N4-C3-N15 | 115.0 |
| C3-N4-C5 | 103.7 |
| N4-C5-C6 | 129.8 |
| N4-C5-C14 | 110.5 |
| C6-C5-C14 | 119.7 |
| C5-C6-C7 | 118.0 |
| C6-C7-C8 | 120.7 |
| C7-C8-O9 | 116.1 |
| C7-C8-C13 | 122.9 |
| O9-C8-C13 | 120.9 |
| C8-O9-C10 | 118.8 |

### COc1nc2ccccc2[nH]1

| bond | length (Å) |
| --- | --- |
| C1-O2 | 1.432 |
| O2-C3 | 1.328 |
| C3:N4 | 1.299 |
| N4:C5 | 1.395 |
| C5:C6 | 1.390 |
| C6:C7 | 1.390 |
| C7:C8 | 1.400 |
| C8:C9 | 1.391 |
| C9:C10 | 1.387 |
| C10:N11 | 1.386 |
| N11:C3 | 1.365 |
| C10:C5 | 1.406 |

| angle | value (degrees) |
| --- | --- |
| C1-O2-C3 | 114.0 |
| O2-C3-N4 | 127.4 |
| O2-C3-N11 | 117.6 |
| N4-C3-N11 | 115.0 |
| C3-N4-C5 | 103.7 |
| N4-C5-C6 | 129.6 |
| N4-C5-C10 | 110.6 |
| C6-C5-C10 | 119.9 |
| C5-C6-C7 | 117.9 |
| C6-C7-C8 | 121.5 |
| C7-C8-C9 | 121.4 |
| C8-C9-C10 | 116.6 |
| C9-C10-N11 | 132.5 |
| C9-C10-C5 | 122.8 |

### CS(=O)(=O)c1ccc2nc(CO)[nH]c2c1

| bond | length (Å) |
| --- | --- |
| C1-S2 | 1.768 |
| S2=O3 | 1.435 |
| S2=O4 | 1.433 |
| S2-C5 | 1.761 |
| C5:C6 | 1.406 |
| C6:C7 | 1.383 |
| C7:C8 | 1.396 |
| C8:N9 | 1.383 |
| N9:C10 | 1.307 |
| C10-C11 | 1.491 |
| C11-O12 | 1.419 |
| C10:N13 | 1.362 |
| N13:C14 | 1.377 |
| C14:C15 | 1.388 |
| C15:C5 | 1.387 |
| C14:C8 | 1.409 |

| angle | value (degrees) |
| --- | --- |
| C1-S2-O3 | 107.5 |
| C1-S2-O4 | 107.4 |
| C1-S2-C5 | 103.5 |
| O3-S2-O4 | 120.6 |
| O3-S2-C5 | 108.1 |
| O4-S2-C5 | 108.4 |
| S2-C5-C6 | 118.8 |
| S2-C5-C15 | 118.3 |
| C6-C5-C15 | 122.9 |
| C5-C6-C7 | 120.5 |
| C6-C7-C8 | 117.9 |
| C7-C8-N9 | 129.5 |
| C7-C8-C14 | 120.2 |
| N9-C8-C14 | 110.3 |

### CS(=O)(=O)c1ccc2nc([N+](=O)[O-])[nH]c2c1

| bond | length (Å) |
| --- | --- |
| C1-S2 | 1.767 |
| S2=O3 | 1.433 |
| S2=O4 | 1.432 |
| S2-C5 | 1.768 |
| C5:C6 | 1.409 |
| C6:C7 | 1.380 |
| C7:C8 | 1.398 |
| C8:N9 | 1.384 |
| N9:C10 | 1.295 |
| C10-N11 | 1.452 |
| N11=O12 | 1.211 |
| N11-O13 | 1.229 |
| C10:N14 | 1.356 |
| N14:C15 | 1.376 |
| C15:C16 | 1.391 |
| C16:C5 | 1.384 |
| C15:C8 | 1.409 |

| angle | value (degrees) |
| --- | --- |
| C1-S2-O3 | 107.8 |
| C1-S2-O4 | 107.7 |
| C1-S2-C5 | 103.4 |
| O3-S2-O4 | 120.9 |
| O3-S2-C5 | 107.6 |
| O4-S2-C5 | 108.1 |
| S2-C5-C6 | 118.8 |
| S2-C5-C16 | 118.0 |
| C6-C5-C16 | 123.2 |
| C5-C6-C7 | 120.6 |
| C6-C7-C8 | 117.6 |
| C7-C8-N9 | 128.9 |
| C7-C8-C15 | 120.5 |
| N9-C8-C15 | 110.5 |

### CS(=O)(=O)c1nc2ccc(Br)cc2[nH]1

| bond | length (Å) |
| --- | --- |
| C1-S2 | 1.757 |
| S2=O3 | 1.426 |
| S2=O4 | 1.435 |
| S2-C5 | 1.767 |
| C5:N6 | 1.304 |
| N6:C7 | 1.385 |
| C7:C8 | 1.397 |
| C8:C9 | 1.382 |
| C9:C10 | 1.407 |
| C10-Br11 | 1.888 |
| C10:C12 | 1.381 |
| C12:C13 | 1.394 |
| C13:N14 | 1.375 |
| N14:C5 | 1.363 |
| C13:C7 | 1.407 |

| angle | value (degrees) |
| --- | --- |
| C1-S2-O3 | 108.6 |
| C1-S2-O4 | 110.2 |
| C1-S2-C5 | 102.3 |
| O3-S2-O4 | 120.4 |
| O3-S2-C5 | 109.2 |
| O4-S2-C5 | 104.6 |
| S2-C5-N6 | 125.8 |
| S2-C5-N14 | 119.4 |
| N6-C5-N14 | 114.8 |
| C5-N6-C7 | 103.8 |
| N6-C7-C8 | 129.5 |
| N6-C7-C13 | 110.4 |
| C8-C7-C13 | 120.1 |
| C7-C8-C9 | 118.0 |

### CS(=O)(=O)c1nc2ccc(C3CC3)cc2[nH]1

| bond | length (Å) |
| --- | --- |
| C1-S2 | 1.758 |
| S2=O3 | 1.427 |
| S2=O4 | 1.436 |
| S2-C5 | 1.764 |
| C5:N6 | 1.304 |
| N6:C7 | 1.387 |
| C7:C8 | 1.396 |
| C8:C9 | 1.381 |
| C9:C10 | 1.414 |
| C10-C11 | 1.484 |
| C11-C12 | 1.508 |
| C12-C13 | 1.497 |
| C10:C14 | 1.389 |
| C14:C15 | 1.392 |
| C15:N16 | 1.376 |
| N16:C5 | 1.363 |
| C15:C7 | 1.406 |
| C13-C11 | 1.509 |

| angle | value (degrees) |
| --- | --- |
| C1-S2-O3 | 108.5 |
| C1-S2-O4 | 109.9 |
| C1-S2-C5 | 102.4 |
| O3-S2-O4 | 120.3 |
| O3-S2-C5 | 109.6 |
| O4-S2-C5 | 104.7 |
| S2-C5-N6 | 125.8 |
| S2-C5-N16 | 119.4 |
| N6-C5-N16 | 114.8 |
| C5-N6-C7 | 103.7 |
| N6-C7-C8 | 129.9 |
| N6-C7-C15 | 110.5 |
| C8-C7-C15 | 119.6 |
| C7-C8-C9 | 117.6 |